**Reaction enthalpies from bond strengths (computed, isolated molecules, 298.15 K, bond dissociation enthalpies in kcal/mol, ±0.5 kcal/mol)**

CCC1CSCS1 + CCl -> C + CCC1(Cl)CSCS1
Broken: H-C in CCC1CSCS1 91.6, C-Cl in CCl 83.6
Formed: H-C in C 104.7, C-Cl in CCC1(Cl)CSCS1 76.6
ΔH = 175.2 - 181.3 = -6.1 kcal/mol

NC(=O)CC=NCC(F)(F)F + C -> CN + O=CCC=NCC(F)(F)F
Broken: N-C in NC(=O)CC=NCC(F)(F)F 100.8, C-H in C 104.7
Formed: N-C in CN 84.2, C-H in O=CCC=NCC(F)(F)F 89.8
ΔH = 205.5 - 174.0 = 31.5 kcal/mol

CCNCC(=O)OC + F -> CCNF + COC(C)=O
Broken: N-C in CCNCC(=O)OC 79.1, F-H in F 136.3
Formed: N-F in CCNF 70.8, C-H in COC(C)=O 98.5
ΔH = 215.4 - 169.3 = 46.1 kcal/mol

C=CC(Cl)NC=CCO + S -> C=CC(S)NC=CCO + Cl
Broken: C-Cl in C=CC(Cl)NC=CCO 66.3, S-H in S 90.9
Formed: C-S in C=CC(S)NC=CCO 53.7, Cl-H in Cl 103.0
ΔH = 157.2 - 156.7 = 0.5 kcal/mol

CC(=O)Nc1cc(C2CC2)[nH]n1 + BrBr -> CC(=O)Nc1cc(Br)[nH]n1 + BrC1CC1
Broken: C-C in CC(=O)Nc1cc(C2CC2)[nH]n1 120.4, Br-Br in BrBr 46.0
Formed: C-Br in CC(=O)Nc1cc(Br)[nH]n1 86.0, C-Br in BrC1CC1 77.5
ΔH = 166.4 - 163.5 = 2.9 kcal/mol